Torsional profiles (calculated, isolated molecules, the rest relaxed at each angle, atoms numbered as in the SMILES, hydrogens last, ±0.1 kcal/mol):

CS(=O)(=O)[C@H]1CC[C@@H]([C@@H]2CO2)CC1

C1-S2-C5-C6 angle (degrees): torsional energy (kcal/mol)
- 0: 5.0
- 30: 2.2
- 60: 0.3
- 90: 0.9
- 120: 2.1
- 150: 0.5
- 180: 0.2
- 210: 2.3
- 240: 4.7
- 270: 2.8
- 300: 2.7
- 330: 3.7

CC(C)(C)[C@@H](F)Cl

C1-C2-C5-F6 angle (degrees): torsional energy (kcal/mol)
- 0: 6.9
- 30: 3.0
- 60: 0.0
- 90: 3.3
- 120: 6.9
- 150: 2.7
- 180: 0.0
- 210: 3.5
- 240: 6.9
- 270: 2.9
- 300: 0.0
- 330: 3.1

C=C/C=C/[N+](=O)[O-]

C3-C4-N5-O6 angle (degrees): torsional energy (kcal/mol)
- 0: 0.0
- 30: 1.1
- 60: 4.0
- 90: 6.1
- 120: 3.9
- 150: 1.0
- 180: 0.0
- 210: 1.0
- 240: 3.9
- 270: 6.1
- 300: 4.0
- 330: 1.1

C[N@@]1C[C@@H]1C(=O)O

C3-C4-C5-O6 angle (degrees): torsional energy (kcal/mol)
- 0: 7.7
- 30: 7.9
- 60: 6.1
- 90: 1.9
- 120: 0.0
- 150: 2.4
- 180: 7.4
- 210: 9.1
- 240: 9.4
- 270: 8.8
- 300: 8.0
- 330: 7.5